**Computed geometry and vibrations (isolated molecules, Å, at the energy minimum)**

CP(C)[C@@]1(NC[C@@H]2CC[C@@H](F)C2)CCCC[C@@H](S)C1, C15H29FNPS:

Vibrational wavenumbers, cm⁻¹: 13, 34, 39, 56, 60, 76, 100, 117, 132, 143, 179, 184, 207, 214, 229, 237, 250, 258, 277, 288, 306, 325, 346, 362, 375, 386, 417, 424, 448, 472, 493, 534, 632, 652, 693, 725, 730, 752, 780, 789, 798, 822, 834, 852, 858, 867, 875, 881, 907, 920, 924, 937, 951, 959, 961, 974, 996, 1016, 1026, 1039, 1068, 1095, 1098, 1105, 1117, 1139, 1140, 1153, 1182, 1197, 1201, 1223, 1227, 1251, 1262, 1267, 1275, 1292, 1306, 1311, 1313, 1324, 1329, 1332, 1340, 1344, 1359, 1374, 1377, 1384, 1389, 1392, 1397, 1400, 1417, 1464, 1469, 1476, 1476, 1480, 1481, 1483, 1487, 1492, 1499, 1505, 1507, 1513, 1526, 2698, 2988, 3010, 3013, 3018, 3023, 3025, 3027, 3030, 3032, 3038, 3038, 3053, 3059, 3064, 3068, 3069, 3076, 3083, 3090, 3097, 3108, 3113, 3114, 3115, 3116, 3128, 3129, 3490
Zero-point energy: 266.3 kcal/mol
Entropy at 298.15 K (vibrations below 60 cm^-1 counted as 60): 641.1 J/(mol K)
Rotational constants (GHz): 0.389, 0.169, 0.147

48
CP(C)[C@@]1(NC[C@@H]2CC[C@@H](F)C2)CCCC[C@@H](S)C1
H -1.344 -2.063 -0.064
H -0.939 0.532 -4.418
C -0.315 0.470 -3.526
H -0.079 -3.956 0.243
H -1.215 -2.280 -4.174
H 0.506 2.389 2.101
C 2.949 -2.251 0.070
C 1.846 -3.131 0.649
C -1.107 3.326 3.282
H 0.381 -2.392 -3.421
H 1.746 -1.403 -2.060
C 1.542 -0.637 -1.309
H -3.199 1.697 2.341
C 0.531 -3.130 -0.128
S 3.991 0.211 -0.621
H 3.806 -2.284 0.745
H 1.639 -2.821 1.677
H 4.776 -0.129 0.408
H 3.291 -2.659 -0.886
H -2.254 0.852 -0.347
H -0.281 1.468 -3.088
H -1.713 0.055 1.124
C -0.533 2.219 2.372
H -1.038 -3.134 -2.646
H 1.718 0.324 -1.800
P -1.111 -0.710 -2.361
H -1.178 2.968 0.456
C -1.467 0.850 0.416
H 0.133 1.376 -0.713
C -0.278 -1.841 0.042
H 0.691 0.175 -3.824
H 2.114 -0.367 0.746
C -0.685 -2.279 -3.221
N -0.139 0.590 -0.133
C 2.543 -0.800 -0.157
H -0.144 -1.494 1.071
C -2.479 3.677 2.702
H -1.201 2.992 4.314
H -3.240 3.877 3.453
C -1.463 2.173 1.154
H -0.577 1.252 2.879
H 2.227 -4.153 0.705
C 0.073 -0.659 -0.884
C -2.817 2.541 1.758
H -0.495 4.225 3.284
F -2.361 4.850 1.944
H 0.722 -3.344 -1.181
H -3.574 2.829 1.030

CP(C)[C@@]1(NC[C@@H]2CC[C@@H](F)C2)CCCC[C@H](S)C1, C15H29FNPS:

Vibrational wavenumbers, cm⁻¹: 24, 36, 43, 61, 68, 72, 87, 122, 127, 161, 180, 192, 197, 212, 218, 234, 254, 255, 279, 296, 307, 314, 333, 367, 374, 391, 419, 433, 452, 467, 483, 521, 614, 676, 700, 726, 731, 735, 770, 774, 807, 830, 837, 842, 862, 871, 884, 889, 896, 908, 915, 948, 955, 966, 972, 978, 997, 1015, 1024, 1034, 1066, 1093, 1101, 1106, 1129, 1130, 1141, 1151, 1174, 1200, 1208, 1227, 1239, 1249, 1258, 1262, 1286, 1293, 1300, 1306, 1309, 1318, 1320, 1330, 1335, 1344, 1351, 1369, 1378, 1384, 1389, 1390, 1393, 1399, 1416, 1464, 1471, 1476, 1478, 1482, 1485, 1486, 1489, 1490, 1500, 1506, 1508, 1513, 1520, 2686, 2948, 3005, 3009, 3012, 3018, 3020, 3025, 3029, 3031, 3035, 3036, 3048, 3052, 3067, 3070, 3070, 3076, 3079, 3087, 3097, 3102, 3113, 3121, 3122, 3124, 3130, 3131, 3498
Zero-point energy: 266.2 kcal/mol
Entropy at 298.15 K (vibrations below 60 cm^-1 counted as 60): 641.0 J/(mol K)
Rotational constants (GHz): 0.452, 0.156, 0.143

48
CP(C)[C@@]1(NC[C@@H]2CC[C@@H](F)C2)CCCC[C@H](S)C1
C -2.169 -1.986 -1.772
H 3.295 1.456 -1.964
C -0.692 0.215 4.927
H 1.951 3.469 -2.913
H -1.172 1.339 2.367
C 0.591 1.219 -1.692
P -1.453 -0.461 -2.500
H -2.380 -1.208 4.847
H -3.625 0.566 -2.656
H 0.738 1.502 3.849
C -2.771 0.718 -1.996
H -3.138 -2.163 -2.240
C -1.956 -0.373 4.293
H -1.535 -2.846 -1.982
F -2.946 0.618 4.263
H 1.055 -0.220 3.707
C 0.202 0.155 1.233
H 0.761 -1.804 -2.238
H -1.049 -1.663 2.845
C 0.831 -1.316 -1.260
C -0.601 0.412 2.492
H -2.441 1.748 -2.126
H 2.466 -0.345 -0.191
C 2.890 0.759 -2.705
S 1.372 2.736 -3.873
C 2.320 -1.082 -0.983
N -0.696 0.068 0.086
H 1.229 1.584 -0.881
H -1.278 0.899 0.082
H -0.249 -0.487 5.631
H -0.971 1.106 5.484
H 0.970 0.935 1.131
H 4.173 -0.798 -2.031
H 3.463 0.912 -3.620
H 0.419 -2.027 -0.543
C -1.577 -0.704 2.863
H 2.857 -1.364 -3.036
C 0.261 0.528 3.754
H -2.447 -0.780 2.215
H -3.100 0.560 -0.967
H -0.189 1.971 -1.824
H 2.740 -2.018 -0.609
C -0.098 -0.087 -1.246
H -2.298 -1.878 -0.695
H 0.727 -0.797 1.341
C 3.106 -0.673 -2.226
C 1.437 1.152 -2.968
H 0.980 0.453 -3.674

CP(C)[C@@]1(NC[C@@H]2CC[C@H](F)C2)CCCC[C@@H](S)C1, C15H29FNPS:

Vibrational wavenumbers, cm⁻¹: 15, 31, 34, 51, 59, 96, 108, 141, 157, 162, 169, 188, 191, 200, 209, 218, 252, 255, 278, 301, 306, 312, 339, 367, 377, 383, 400, 433, 442, 468, 514, 545, 629, 674, 695, 723, 728, 736, 760, 791, 801, 823, 837, 858, 863, 868, 871, 889, 893, 908, 923, 956, 959, 967, 971, 984, 990, 1014, 1027, 1044, 1048, 1076, 1086, 1095, 1107, 1131, 1143, 1149, 1169, 1205, 1215, 1224, 1236, 1246, 1268, 1270, 1288, 1290, 1304, 1311, 1320, 1323, 1326, 1329, 1337, 1347, 1358, 1363, 1370, 1382, 1386, 1389, 1390, 1404, 1406, 1461, 1468, 1474, 1476, 1480, 1482, 1485, 1491, 1493, 1500, 1501, 1506, 1514, 1532, 2686, 2989, 3018, 3019, 3024, 3027, 3028, 3029, 3030, 3046, 3049, 3055, 3060, 3063, 3064, 3066, 3072, 3083, 3092, 3098, 3099, 3109, 3110, 3113, 3114, 3117, 3121, 3129, 3494
Zero-point energy: 266.4 kcal/mol
Entropy at 298.15 K (vibrations below 60 cm^-1 counted as 60): 636.8 J/(mol K)
Rotational constants (GHz): 0.382, 0.187, 0.159

48
CP(C)[C@@]1(NC[C@@H]2CC[C@H](F)C2)CCCC[C@@H](S)C1
H -0.085 -0.128 2.520
H -2.994 -0.573 0.092
N 0.552 0.331 -0.133
H 1.948 -1.100 1.393
H 0.768 3.319 0.734
H 1.536 0.561 -0.042
H 3.395 -0.847 -0.739
H -0.836 2.663 0.464
H 1.523 2.513 -1.358
C 3.077 -1.878 -0.896
H 1.157 -4.063 -0.259
C -0.545 4.577 -0.492
C 1.012 -3.719 -1.284
H -1.198 -2.575 -0.107
H -0.931 -3.020 2.262
H 3.227 -2.441 0.025
C 0.002 1.022 -1.293
H -3.090 -2.212 1.798
H 3.716 -2.298 -1.672
C -0.187 3.266 -2.460
P 1.342 -1.923 -1.508
H 1.699 -4.266 -1.930
H -1.640 0.261 0.814
H 0.280 5.273 -0.663
C -1.083 -1.501 -0.271
H 1.339 -2.706 3.925
C 0.433 2.480 -1.281
H -0.001 -3.958 -1.603
H -1.381 -2.157 3.712
H -1.403 5.100 -2.454
F -2.375 3.571 -1.597
C -1.166 4.240 -1.830
H 0.295 0.558 -2.243
C -2.055 -0.729 0.626
H -0.690 2.622 -3.180
C 0.396 -1.130 -0.069
H -1.334 -1.329 -1.320
H -1.256 5.048 0.183
C -2.357 -1.417 1.954
S 1.192 -1.377 4.016
H 0.575 3.832 -2.996
C -1.140 -2.022 2.659
C -0.026 3.223 -0.004
C 0.144 -1.196 2.532
H 1.121 -2.639 1.307
H -2.829 -0.691 2.620
H -1.090 0.990 -1.240
C 0.963 -1.557 1.288

COC(=O)[C@@H]1CCC[C@@H](CSc2cnno2)CC1, C12H18N2O3S:

Vibrational wavenumbers, cm⁻¹: 18, 29, 32, 47, 52, 87, 115, 156, 160, 190, 214, 215, 242, 250, 272, 289, 316, 328, 353, 421, 447, 459, 483, 494, 533, 558, 662, 690, 718, 737, 749, 781, 789, 810, 844, 856, 894, 910, 940, 968, 974, 1004, 1020, 1028, 1054, 1060, 1081, 1099, 1113, 1135, 1151, 1186, 1191, 1194, 1197, 1216, 1230, 1234, 1258, 1276, 1286, 1313, 1340, 1349, 1354, 1358, 1372, 1380, 1390, 1405, 1406, 1422, 1424, 1461, 1478, 1490, 1493, 1496, 1498, 1503, 1509, 1517, 1536, 1791, 3014, 3025, 3030, 3034, 3036, 3044, 3047, 3060, 3065, 3067, 3077, 3080, 3086, 3088, 3121, 3147, 3178, 3302
Zero-point energy: 187.1 kcal/mol
Entropy at 298.15 K (vibrations below 60 cm^-1 counted as 60): 573.4 J/(mol K)
Rotational constants (GHz): 0.934, 0.159, 0.144

36
COC(=O)[C@@H]1CCC[C@@H](CSc2cnno2)CC1
S 1.147 -3.965 0.722
C -0.852 1.573 -0.650
C -0.525 0.554 -1.757
C -2.328 4.433 -2.433
O -2.185 3.185 -1.745
C -0.100 -2.800 0.101
O -0.023 3.702 -1.446
H -0.738 -2.514 0.936
H -0.254 2.309 1.261
H -3.365 4.477 -2.745
C 0.450 -1.580 -0.636
H 1.123 -1.948 -1.416
H 0.995 0.464 2.083
O 0.611 -2.541 2.918
H -2.090 5.259 -1.769
H 1.940 -1.260 0.868
C 0.437 0.273 1.166
H -1.605 -0.917 -0.640
N 2.325 -2.803 4.254
C 0.138 1.619 0.510
H 0.496 0.709 -2.112
H -1.849 1.330 -0.275
C -0.942 2.936 -1.297
C 1.262 -0.652 0.267
H -1.665 4.468 -3.294
C 1.491 -3.312 2.289
C 2.574 -3.495 3.097
H 1.910 -0.034 -0.359
H -0.488 -0.217 1.481
H 1.071 2.055 0.150
H -0.702 -3.406 -0.578
H -1.186 0.760 -2.601
N 1.221 -2.225 4.214
H -1.030 -1.497 -2.180
H 3.482 -4.043 2.934
C -0.744 -0.894 -1.316